# Calculated geometry (gas phase, Å, at the energy minimum)

24
C9H14O
H 3.957 -1.790 -1.183
H -3.412 2.402 2.316
H 2.485 -1.418 -2.216
H 0.325 -1.903 0.225
C 2.213 -1.029 -0.065
H -3.515 0.575 2.058
C -1.082 0.473 -1.005
H 0.805 0.045 -2.000
H -0.815 1.502 -1.249
C 0.205 0.101 0.966
C -1.877 1.541 1.154
H 0.280 -0.246 1.997
H 2.653 -1.321 0.884
H 0.782 1.026 0.875
C 0.714 -0.919 -0.055
H -1.830 -0.537 0.753
H -0.281 -1.338 -1.953
O 2.938 0.018 -0.715
C 2.995 -1.302 -1.268
H -1.375 2.491 0.992
C -2.993 1.507 1.881
C -1.236 0.353 0.520
C 0.073 -0.478 -1.387
H -2.010 0.247 -1.527

Structure: C=C[C@H]1CC[C@@H]([C@H]2CO2)C1

24
C9H14O
C -1.718 0.827 -1.611
H 1.645 0.609 2.212
H 3.442 -1.643 1.171
H 0.249 1.291 0.154
C 1.928 -0.243 1.600
C 3.131 -0.793 1.765
C -0.440 -1.076 1.265
H 1.262 0.587 -1.117
H 3.831 -0.411 2.493
H -1.763 -1.988 -0.219
H -0.261 2.459 -1.865
H -0.513 -0.883 -1.815
C 0.484 0.369 -0.386
C 0.903 -0.704 0.621
H 1.294 -1.569 0.075
H -2.380 -0.491 0.459
H -2.590 0.417 -2.113
C -0.792 -0.195 -1.013
H -0.409 -2.050 1.750
C -1.474 -0.997 0.127
O -2.029 1.961 -0.796
H -1.834 2.694 -2.784
C -1.293 2.167 -2.008
H -0.672 -0.336 2.033

Structure: C=C[C@H]1CC[C@@H]([C@@H]2CO2)C1

28
C9H15NO3
O 1.234 1.571 2.232
H -1.763 -2.226 -1.956
C -0.624 -0.240 -0.388
H 2.389 -0.630 -1.587
C -2.464 -0.154 -1.820
H 1.292 -1.449 1.139
C -0.174 -0.833 -1.709
H 0.292 -0.030 -2.298
C 0.947 2.145 3.512
C 1.920 -1.356 -0.911
C 1.637 -0.691 0.433
O 0.751 -1.879 -1.530
H 2.599 -2.195 -0.783
H -3.346 -0.618 -1.372
H -1.451 -1.292 -3.421
C -1.491 -1.242 -2.336
H 1.883 2.567 3.858
C 0.185 0.979 1.640
H -2.803 0.498 -2.623
H 0.189 2.917 3.418
O -0.913 0.927 2.138
N -1.690 0.636 -0.832
C 0.558 0.398 0.301
H -2.263 0.934 -0.055
H 0.938 1.217 -0.317
H -0.983 -1.068 0.243
H 0.592 1.380 4.198
H 2.560 -0.265 0.825

Structure: COC(=O)[C@H]1CCO[C@H]2CCN[C@@H]21

20
C8H10ClN
C 0.580 -0.184 1.473
C 1.643 0.554 1.981
C -1.430 -0.348 -0.052
H 1.256 3.424 0.533
H -0.686 2.265 -0.465
H -1.654 -1.229 0.548
H -0.922 0.106 -2.098
Cl -0.136 -3.223 -0.735
C 1.048 2.393 0.788
H 0.439 -1.214 1.774
H 0.301 -1.936 -2.639
H 2.332 0.102 2.684
H -2.324 0.275 -0.066
C -1.114 -0.780 -1.487
N 1.892 1.824 1.655
H 0.986 -1.215 -1.173
C 0.102 -1.675 -1.605
C -0.041 1.740 0.228
C -0.294 0.413 0.570
H -1.978 -1.290 -1.912

Structure: ClCCCc1ccncc1

13
C5H5ClO2
C 1.944 0.086 1.070
H -1.234 -2.185 -3.003
Cl 2.499 1.706 1.542
H 1.633 -0.425 1.974
H 2.764 -0.407 0.566
H -2.360 0.471 0.094
C -1.390 0.470 -0.396
C -0.344 0.315 0.684
H -1.239 1.449 -0.854
C -1.278 -1.428 -2.260
C -1.323 -0.566 -1.422
O -0.562 0.351 1.860
O 0.890 0.164 0.145

Structure: C#CCC(=O)OCCl

48
C19H28O
C -0.104 -2.329 3.361
H 1.491 0.174 4.985
H 2.134 1.268 -1.262
H -1.175 2.925 -0.580
C 2.272 -1.425 -1.699
H 1.052 0.538 -4.013
H -0.400 0.325 0.734
C -0.324 0.391 3.865
H -2.351 0.688 -1.504
H 2.087 -2.459 -1.414
H -2.962 1.089 3.274
C -2.042 0.108 -0.630
O 2.627 -1.446 -3.068
C -0.232 -1.174 -2.026
H 2.185 1.830 -3.641
C 0.149 1.829 -1.829
C -1.431 -1.223 -1.076
H -0.028 -3.389 3.162
H -2.966 -0.131 -0.098
C -1.951 1.574 1.443
H -2.816 2.115 1.045
C -0.446 2.117 -0.454
H 3.310 -0.243 -4.534
H 3.870 0.187 -2.907
C -1.298 -0.236 3.085
H -1.138 -1.781 -0.181
C 3.004 -0.149 -3.493
H 0.942 -0.557 -0.334
C 1.045 -0.563 -1.421
H -1.923 -2.104 2.244
H 1.695 -2.251 4.531
H -0.404 1.451 4.066
C 1.859 0.832 -3.337
H -2.216 -1.810 -1.559
H 0.335 2.516 0.200
H -0.014 -2.197 -2.337
C -1.174 -1.603 2.845
C 0.862 -1.692 4.130
C 1.334 0.871 -1.900
H -0.514 -0.649 -2.941
H -1.326 2.318 1.945
C -1.155 0.972 0.283
C -2.428 0.556 2.484
H 3.122 -1.051 -1.111
C 0.746 -0.328 4.383
H 0.478 2.782 -2.252
H -3.145 -0.134 2.036
H -0.635 1.470 -2.500

Structure: c1ccc(CC[C@H]2CCC[C@H]3COCC[C@H]3CC2)cc1